Calculated positions (Å) and forces (eV/Å, ±0.009), distorted molecules. Atoms in the order of the SMILES, hydrogens last

CC(=O)C[C@H](O)C(F)F

Energy above the relaxed shape: 4.473 eV

C1: at (1.544, 1.184, -1.666); force (0.183, 2.253, -3.970)
C2: at (0.682, 0.068, -1.208); force (1.596, 6.114, 1.209)
O3: at (0.433, -0.629, -2.114); force (-2.595, -4.755, -0.836)
C4: at (0.242, 0.340, 0.198); force (-2.677, -1.084, 4.211)
C5: at (-0.755, -0.802, 0.666); force (2.970, 0.570, -13.748)
O6: at (-1.896, -0.928, -0.290); force (-1.024, 1.248, 5.050)
C7: at (-1.197, -0.774, 1.851); force (-5.619, 1.997, 15.950)
F8: at (-1.808, 0.611, 2.254); force (1.159, -2.993, -1.439)
F9: at (-0.218, -0.885, 2.876); force (0.124, 0.359, -1.767)
H10: at (1.906, 0.756, -2.676); force (-0.932, 1.511, 0.924)
H11: at (1.285, 2.349, -1.719); force (-0.307, -2.827, 0.123)
H12: at (2.448, 1.210, -1.233); force (3.247, 0.062, 2.585)
H13: at (-0.352, 1.353, 0.430); force (1.505, -1.998, -1.313)
H14: at (1.009, 0.286, 1.075); force (-0.490, 0.330, -2.166)
H15: at (-0.250, -1.713, 0.496); force (1.000, -1.213, 0.314)
H16: at (-1.614, -1.080, -1.134); force (1.794, -0.646, -3.212)
H17: at (-1.902, -1.522, 2.336); force (0.066, 1.074, -1.917)

COCN(OC(F)(F)F)C(=O)O

Energy above the relaxed shape: 0.182 eV

C1: at (-0.786, -2.308, -0.134); force (-1.340, 0.600, 1.008)
O2: at (-0.833, -1.482, 1.016); force (0.004, 0.742, 0.818)
C3: at (-1.109, -0.122, 0.787); force (-0.100, -0.725, -0.617)
N4: at (-0.080, 0.536, 0.001); force (-0.230, 0.366, 0.055)
O5: at (1.187, 0.465, 0.577); force (0.504, -0.095, 0.223)
C6: at (1.518, 1.662, 1.155); force (0.841, 0.734, -1.419)
F7: at (2.732, 1.521, 1.693); force (-0.994, 0.021, -0.452)
F8: at (1.555, 2.656, 0.220); force (0.158, -0.886, 0.979)
F9: at (0.659, 2.030, 2.065); force (-0.303, 0.172, 0.631)
C10: at (-0.131, 0.502, -1.377); force (0.488, -0.400, -0.660)
O11: at (-1.153, 0.302, -1.992); force (0.444, 0.286, 0.233)
O12: at (1.091, 0.692, -1.942); force (-0.637, 0.019, 1.030)
H13: at (0.070, -2.107, -0.693); force (1.368, 0.390, -1.181)
H14: at (-0.718, -3.295, 0.246); force (-0.049, -0.896, 0.204)
H15: at (-1.694, -2.171, -0.710); force (-0.080, -0.095, -0.346)
H16: at (-2.014, -0.017, 0.177); force (0.080, 0.153, 0.242)
H17: at (-1.190, 0.397, 1.743); force (0.025, -0.371, -0.148)
H18: at (0.943, 0.710, -2.882); force (-0.177, -0.015, -0.600)

NCc1cc(=O)cco1

Energy above the relaxed shape: 1.313 eV

N1: at (-0.643, 2.452, 0.992); force (0.017, -0.034, -0.037)
C2: at (-1.296, 1.163, 0.801); force (-0.038, 0.034, -0.008)
C3: at (-0.434, 0.109, 0.179); force (0.150, 0.042, 0.272)
C4: at (-0.641, -0.487, -1.008); force (0.250, -0.785, -0.971)
C5: at (0.281, -1.491, -1.533); force (-0.788, -2.836, -5.444)
O6: at (0.095, -2.167, -2.821); force (1.044, 3.774, 7.197)
C7: at (1.414, -1.749, -0.646); force (-0.552, -0.288, -1.075)
C8: at (1.527, -1.100, 0.520); force (-0.075, 0.191, 0.204)
O9: at (0.638, -0.181, 0.966); force (-0.011, -0.082, -0.146)
H10: at (-0.313, 2.811, 0.106); force (-0.010, 0.005, 0.015)
H11: at (0.166, 2.347, 1.589); force (-0.004, 0.010, 0.007)
H12: at (-2.176, 1.298, 0.175); force (0.013, -0.005, 0.013)
H13: at (-1.636, 0.808, 1.775); force (0.004, -0.007, -0.019)
H14: at (-1.506, -0.221, -1.596); force (-0.008, 0.008, 0.013)
H15: at (2.161, -2.469, -0.938); force (0.017, -0.008, 0.013)
H16: at (2.332, -1.237, 1.226); force (-0.010, -0.017, -0.034)

C=C/C=C(\C=O)C(=O)C(=O)O

Energy above the relaxed shape: 3.424 eV

C1: at (-2.724, -0.059, 1.405); force (-14.270, 3.837, 2.952)
C2: at (-1.649, -0.537, 1.405); force (15.891, -5.566, -2.518)
C3: at (-0.671, -0.016, 0.253); force (0.481, -5.756, 6.849)
C4: at (0.582, -0.415, 0.119); force (2.476, -0.040, 0.097)
C5: at (1.406, -1.339, 0.988); force (-0.530, 2.538, -3.956)
O6: at (1.047, -1.883, 1.931); force (-2.263, -2.836, 5.239)
C7: at (1.458, 0.173, -0.886); force (-0.491, 1.334, -3.162)
O8: at (2.520, -0.245, -1.333); force (-1.050, 0.246, 1.208)
C9: at (0.833, 1.475, -1.756); force (5.786, -2.382, -2.076)
O10: at (-0.093, 2.125, -1.561); force (-2.336, 1.651, 0.333)
O11: at (1.782, 1.706, -2.903); force (-7.051, 4.080, 1.839)
H12: at (-3.234, 0.642, 0.770); force (0.617, 0.322, -0.499)
H13: at (-3.440, -0.402, 2.221); force (0.716, 0.455, -1.007)
H14: at (-1.102, -1.351, 2.005); force (-1.600, 1.515, -0.465)
H15: at (-1.136, 0.602, -0.282); force (-3.082, 5.030, -4.669)
H16: at (2.375, -1.480, 0.641); force (2.165, -0.045, -0.938)
H17: at (2.411, 1.106, -2.807); force (4.540, -4.384, 0.772)